# Acidities (computed, gas phase, 298.15 K, ±0.02 eV)

## CC(C)CNC(=O)NCC#N

ion formed             atom  deprotonation enthalpy (eV)
CC(C)CNC(=O)[N-]CC#N   N     14.945
CC(C)C[N-]C(=O)NCC#N   N     15.138
CC(C)CNC(=O)N[CH-]C#N  C     15.362

## CC(C(=O)O)S(C)(=O)=O

ion formed                 atom  deprotonation enthalpy (eV)
CC(C(=O)[O-])S(C)(=O)=O    O     14.251
C[C-](C(=O)O)S(C)(=O)=O    C     14.631
[CH2-]S(=O)(=O)C(C)C(=O)O  C     15.155

## N#Cc1cccc(NCC=O)c1

ion formed              atom  deprotonation enthalpy (eV)
N#Cc1cccc(N[CH-]C=O)c1  C     14.909
N#Cc1cccc([N-]CC=O)c1   N     14.953